Isomers of C13H15N5O5, calculated (gas phase, 298.15 K, ±0.3 kcal/mol)

| isomer | ΔH relative to the lowest isomer listed (kcal/mol) |
| --- | --- |
| C#C[C@@]1(N(C)/C(N)=N\O)O[C@@H]1C(=O)Nc1c[nH]c(C(=O)OC)c1 | 4.6 |
| C#C[C@@]1(N(C)/C(N)=N\O)O[C@H]1C(=O)Nc1c[nH]c(C(=O)OC)c1 | 4.5 |
| C#C[C@@]1(N(C)/C(N)=N/O)O[C@H]1C(=O)Nc1c[nH]c(C(=O)OC)c1 | 0.0 |
| C#C[C@@]1(N(C)/C(N)=N/O)O[C@@H]1C(=O)Nc1c[nH]c(C(=O)OC)c1 | 0.0 |